**Computed conformers of Oc1cc(-c2cccs2)[nH]n1 (gas phase, atoms numbered as in the SMILES, hydrogens last, machine-learned potential, ±0.4 kJ/mol)**

conformer: shape | ΔE (kJ/mol)
1: H12-O1-C2-C3 180°; C3-C4-C5-C6 0° | 0.00
2: H12-O1-C2-C3 0°; C3-C4-C5-C6 -179° | 13.10